Conformers of CS(=O)(=O)CC(=O)/C=C(\O)CCl (calculated, isolated molecules, atoms numbered as in the SMILES, hydrogens last, ±0.1 kcal/mol):

conformer: shape, relative energy (kcal/mol)
1: C1-S2-C5-C6 70°; S2-C5-C6-O7 -80°; C5-C6-C8-C9 -180°; C8-C9-O10-H19 0°; C8-C9-C11-Cl12 3°; hydrogen bond O10-H···O7 1.65 Å, 0.00
2: C1-S2-C5-C6 -65°; S2-C5-C6-O7 93°; C5-C6-C8-C9 179°; C8-C9-O10-H19 0°; C8-C9-C11-Cl12 -107°; hydrogen bond O10-H···O7 1.68 Å, 0.45
3: C1-S2-C5-C6 -62°; S2-C5-C6-O7 96°; C5-C6-C8-C9 -179°; C8-C9-O10-H19 -2°; C8-C9-C11-Cl12 110°; hydrogen bond O10-H···O7 1.68 Å, 0.74